## Calculated proton affinities (gas phase, 298.15 K, ±0.5 kcal/mol)

### NCc1cnccc1O

ion formed: atom, proton affinity (kcal/mol)
- NCc1c[nH+]ccc1O: N, 233.4
- [NH3+]Cc1cnccc1O: N, 216.6

### Nc1ccncc1C=O

- Nc1cc[nH+]cc1C=O: N, 228.1
- Nc1ccncc1C=[OH+]: O, 202.0
- [NH3+]c1ccncc1C=O: N, 201.1

### Nc1ccncc1F

- Nc1cc[nH+]cc1F: N, 229.0
- [NH3+]c1ccncc1F: N, 196.2

### Nc1ccncc1N

- Nc1cc[nH+]cc1N: N, 236.3
- Nc1ccncc1[NH3+]: N, 207.4
- Nc1cnccc1[NH3+]: N, 206.7

### Nc1cnccc1F

- Nc1c[nH+]ccc1F: N, 224.7
- [NH3+]c1cnccc1F: N, 199.8

### O=Cc1ccncc1F

- O=Cc1cc[nH+]cc1F: N, 210.6
- [OH+]=Cc1ccncc1F: O, 187.5

### O=Cc1ccncc1O

- O=Cc1cc[nH+]cc1O: N, 216.8
- Oc1cnccc1C=[OH+]: O, 192.1

### O=Cc1cnccc1S

- O=Cc1c[nH+]ccc1S: N, 219.1
- [OH+]=Cc1cnccc1S: O, 195.1

### OCc1ccncc1F

- OCc1cc[nH+]cc1F: N, 221.4
- [OH2+]Cc1ccncc1F: O, 183.0

### OCc1cnccc1F

- OCc1c[nH+]ccc1F: N, 224.4
- [OH2+]Cc1cnccc1F: O, 185.3

### OCc1cnccc1S

- OCc1c[nH+]ccc1S: N, 228.0
- [OH2+]Cc1cnccc1S: O, 189.9
- OCc1cnccc1[SH2+]: S, 188.1

### Oc1ccncc1Br

- Oc1cc[nH+]cc1Br: N, 221.5
- [OH2+]c1ccncc1Br: O, 166.8